# Calculated enthalpies of isomers (gas phase, 298.15 K)

## C13H22F2N2O4 (±0.3 kcal/mol)

isomer: ΔH relative to the lowest isomer listed (kcal/mol)
CCO[C@]1(F)CN[C@@H](O[C@H](C(C)=O)[C@H]2C[C@H](F)CN2)OC1: 0.0
CCO[C@]1(F)CN[C@H](O[C@H](C(C)=O)[C@H]2C[C@@H](F)CN2)OC1: 1.2
CCO[C@]1(F)CN[C@H](O[C@@H](C(C)=O)[C@@H]2C[C@@H](F)CN2)OC1: 1.3
CCO[C@]1(F)CN[C@H](O[C@H](C(C)=O)[C@H]2C[C@H](F)CN2)OC1: 3.4

## C11H14N2 (±0.6 kcal/mol)

c1cnc2c(n1)CC[C@H]1CCC[C@@H]21: 0.0
C=CN[C@H](C=C)c1ccc(N)cc1: 30.6
C=CC[C@H]1CN1c1ccc(N)cc1: 42.9

## C3H6O3S (±0.3 kcal/mol)

O=C(O)[C@H](S)CO: 0.0
O=C(O)CSCO: 3.0
O=C[C@H](O)[C@@H](O)S: 20.9
C=CCS(=O)(=O)O: 22.2
CS(=O)(=O)CC=O: 25.2

## C4H6N2O4 (±0.2 kcal/mol)

N[C@H]1C[C@H]([N+](=O)[O-])OC1=O: 0.0
N[C@H]1C[C@@H]([N+](=O)[O-])OC1=O: 0.5